**Computed bond dissociation enthalpies (isolated molecules, 298.15 K, some bonds left out, from a machine-learned potential, ±2 kJ/mol)**

C#Cc1nc(C(=O)OC)co1

bond: radicals formed; bond dissociation enthalpy (kJ/mol)
- C-C: [C]#C + COC(=O)c1co[c]n1; 601
- C-H: [C]#Cc1nc(C(=O)OC)co1 + hydrogen atom ([H]); 553
- C-H: C#Cc1nc(C(=O)OC)[c]o1 + hydrogen atom ([H]); 512
- C-C: C#Cc1n[c]co1 + CO[C]=O; 468
- C-O: C#Cc1nc([C]=O)co1 + methoxy radical (C[O]); 422
- C-H: C#Cc1nc(C(=O)O[CH2])co1 + hydrogen atom ([H]); 416
- C-O: C#Cc1nc(C([O])=O)co1 + methyl radical ([CH3]); 373

C#Cc1nc(C(C)(C)C)co1

- C-C: [C]#C + CC(C)(C)c1co[c]n1; 599
- C-H: [C]#Cc1nc(C(C)(C)C)co1 + hydrogen atom ([H]); 546
- C-H: C#Cc1nc(C(C)(C)C)[c]o1 + hydrogen atom ([H]); 506
- C-C: C#Cc1n[c]co1 + tert-butyl radical (C[C](C)C); 457
- C-H: C#Cc1nc(C([CH2])(C)C)co1 + hydrogen atom ([H]); 430
- C-C: C#Cc1nc([C](C)C)co1 + methyl radical ([CH3]); 324

C#Cc1nc(C(F)(F)F)co1

- C-C: [C]#C + FC(F)(F)c1co[c]n1; 603
- C-H: C#Cc1nc(C(F)(F)F)[c]o1 + hydrogen atom ([H]); 514
- C-F: C#Cc1nc([C](F)F)co1 + fluorine atom ([F]); 507
- C-C: C#Cc1n[c]co1 + F[C](F)F; 480

C#Cc1nc(C(N)=O)co1

- C-C: [C]#C + NC(=O)c1co[c]n1; 601
- C-H: [C]#Cc1nc(C(N)=O)co1 + hydrogen atom ([H]); 553
- C-H: C#Cc1nc(C(N)=O)[c]o1 + hydrogen atom ([H]); 514
- N-H: C#Cc1nc(C([NH])=O)co1 + hydrogen atom ([H]); 486
- C-C: C#Cc1n[c]co1 + N[C]=O; 461
- C-N: C#Cc1nc([C]=O)co1 + amino radical ([NH2]); 435

C#Cc1nc(C)co1

- C-C: [C]#C + Cc1co[c]n1; 599
- C-H: [C]#Cc1nc(C)co1 + hydrogen atom ([H]); 547
- C-H: C#Cc1nc(C)[c]o1 + hydrogen atom ([H]); 507
- C-C: C#Cc1n[c]co1 + methyl radical ([CH3]); 468
- C-H: C#Cc1nc([CH2])co1 + hydrogen atom ([H]); 383

C#Cc1nc(C2CC2)co1

- C-C: [C]#C + [c]1nc(C2CC2)co1; 593
- C-H: [C]#Cc1nc(C2CC2)co1 + hydrogen atom ([H]); 537
- C-H: C#Cc1nc(C2CC2)[c]o1 + hydrogen atom ([H]); 506
- C-C: C#Cc1n[c]co1 + [CH]1CC1; 502
- C-H: C#Cc1nc(C2[CH]C2)co1 + hydrogen atom ([H]); 449
- C-H: C#Cc1nc([C]2CC2)co1 + hydrogen atom ([H]); 418

C#Cc1nc(C=C)co1

- C-C: [C]#C + C=Cc1co[c]n1; 599
- C-H: [C]#Cc1nc(C=C)co1 + hydrogen atom ([H]); 549
- C-C: C#Cc1n[c]co1 + vinyl radical ([CH]=C); 521
- C-H: C#Cc1nc(C=C)[c]o1 + hydrogen atom ([H]); 507
- C-H: [CH]=Cc1coc(C#C)n1 + hydrogen atom ([H]); 472
- C-H: C#Cc1nc([C]=C)co1 + hydrogen atom ([H]); 450

C#Cc1nc(C=O)co1

- C-C: [C]#C + O=Cc1co[c]n1; 601
- C-H: [C]#Cc1nc(C=O)co1 + hydrogen atom ([H]); 555
- C-H: C#Cc1nc(C=O)[c]o1 + hydrogen atom ([H]); 512
- C-C: C#Cc1n[c]co1 + formyl radical ([CH]=O); 436
- C-H: C#Cc1nc([C]=O)co1 + hydrogen atom ([H]); 386